## Bonds broken and formed (calculated, gas phase, 298.15 K, bond dissociation enthalpies in kcal/mol, ±0.5 kcal/mol)

NCC1CCN(N)C1 + CCl (chloromethane) → C (methane) + NCC1CCN(N)C1Cl
Broken: H-C in NCC1CCN(N)C1 91.8, C-Cl in CCl (chloromethane) 83.6
Formed: H-C in C (methane) 104.7, C-Cl in NCC1CCN(N)C1Cl 84.4
ΔH = 175.4 - 189.1 = -13.7 kcal/mol